# Deprotonation enthalpies, computed (gas phase, 298.15 K, machine-learned potential, ±0.5 kcal/mol)

## CC(=O)c1cnccc1O

| ion formed | atom | deprotonation enthalpy (kcal/mol) |
| --- | --- | --- |
| CC(=O)c1cnccc1[O-] | O | 335.7 |

## CSCOCO

| ion formed | atom | deprotonation enthalpy (kcal/mol) |
| --- | --- | --- |
| CSCOC[O-] | O | 359.6 |

## CP(C)(=O)CCCCN

| ion formed | atom | deprotonation enthalpy (kcal/mol) |
| --- | --- | --- |
| CP(C)(=O)CCCC[NH-] | N | 385.3 |

## C#Cc1ccc2ccc(S(C)(=O)=O)cc2n1

| ion formed | atom | deprotonation enthalpy (kcal/mol) |
| --- | --- | --- |
| C#Cc1ccc2ccc(S([CH2-])(=O)=O)cc2n1 | C | 358.0 |
| [C-]#Cc1ccc2ccc(S(C)(=O)=O)cc2n1 | C | 358.8 |

## COC(O)(CO)C(C)=O

| ion formed | atom | deprotonation enthalpy (kcal/mol) |
| --- | --- | --- |
| COC([O-])(CO)C(C)=O | O | 348.2 |
| [CH2-]C(=O)C(O)(CO)OC | C | 349.2 |

## [N-]=[N+]=NC(=O)CC(=O)OCC(=O)O

| ion formed | atom | deprotonation enthalpy (kcal/mol) |
| --- | --- | --- |
| [N-]=[N+]=NC(=O)[CH-]C(=O)OCC(=O)O | C | 319.6 |
| [N-]=[N+]=NC(=O)CC(=O)OCC(=O)[O-] | O | 331.3 |
| [N-]=[N+]=NC(=O)CC(=O)O[CH-]C(=O)O | C | 357.2 |

## COC(=O)c1cc(OC)[nH]n1

| ion formed | atom | deprotonation enthalpy (kcal/mol) |
| --- | --- | --- |
| COC(=O)c1cc(OC)[n-]n1 | N | 340.7 |

## N#CCC=CC(=O)Cc1ccccc1

| ion formed | atom | deprotonation enthalpy (kcal/mol) |
| --- | --- | --- |
| N#C[CH-]C=CC(=O)Cc1ccccc1 | C | 330.5 |
| N#CCC=CC(=O)[CH-]c1ccccc1 | C | 337.6 |